**Reaction energies (calculated, isolated molecules, 298.15 K, ±0.6 kcal/mol)**

reaction: type; heat of reaction (kcal/mol)
Nc1ccc(CBr)cc1 + ammonia, N -> NCc1ccc(N)cc1 + hydrogen bromide, Br: exchange of bromine for amino; 6.2